## Enthalpies of isomers, computed (isolated molecules, 298.15 K, machine-learned potential, ±0.2 kcal/mol)

### C7H12N3O3PS2

| isomer | enthalpy above the lowest of these (kcal/mol) |
| --- | --- |
| C[P@](C[C@@H](N)C(=O)S(C)(=O)=O)c1cnns1 | 0.0 |
| C[P@](C[C@H](N)C(=O)S(C)(=O)=O)c1cnns1 | 0.0 |

### C7H9NO

| isomer | enthalpy above the lowest of these (kcal/mol) |
| --- | --- |
| C/C(=C/CC#N)[C@H]1CO1 | 0.5 |
| C/C(=C\CC#N)[C@H]1CO1 | 0.0 |